## Proton affinities, calculated (gas phase, 298.15 K, ±0.5 kcal/mol)

### COCOCCC#N

ion formed: atom; proton affinity (kcal/mol)
- C[OH+]COCCC#N: O; 200.2
- COCOCCC#[NH+]: N; 193.5
- COC[OH+]CCC#N: O; 189.2

### CSc1ccc(OC(C)=O)cc1

- C[SH+]c1ccc(OC(C)=O)cc1: S; 202.8
- CSc1ccc(OC(C)=[OH+])cc1: O; 202.8
- CSc1ccc([OH+]C(C)=O)cc1: O; 183.9